## Proton affinities, computed (gas phase, 298.15 K, ±0.5 kcal/mol)

### CC=C=CCC(C)=O

ion formed	atom	proton affinity (kcal/mol)
CC=C=CCC(C)=[OH+]	O	205.6

### Fc1ncccc1Br

ion formed	atom	proton affinity (kcal/mol)
Fc1[nH+]cccc1Br	N	207.6

### CC(=O)N(C)CB(O)O

ion formed	atom	proton affinity (kcal/mol)
CC(=[OH+])N(C)CB(O)O	O	218.7

### CSC(=O)CO

ion formed	atom	proton affinity (kcal/mol)
CSC(=[OH+])CO	O	200.9
C[SH+]C(=O)CO	S	188.1

### CC(=O)ONCCN

ion formed	atom	proton affinity (kcal/mol)
CC(=O)ONCC[NH3+]	N	230.7
CC(=O)O[NH2+]CCN	N	221.8

### C=CCSCSC

ion formed	atom	proton affinity (kcal/mol)
C=CCSC[SH+]C	S	203.3
C=CC[SH+]CSC	S	203.1